A distorted molecule, calculated positions (nm), displacements from the relaxed shape (nm), forces (kJ/mol/nm, ±9) and work on the way back, half of force times distance (kJ/mol). Atoms in the order of the SMILES, hydrogens last

C[S@@](=O)C1=C[C@@H](C(=O)O)C1

C1: at (-0.2248, 0.1036, -0.1371); moved by (0.0027, 0.0077, 0.0049); force (-1702, -4818, -2613); work (27.2)
S2: at (-0.2411, 0.0304, 0.0233); moved by (0.0062, -0.0053, -0.0032); force (-229, 979, 1285); work (5.4)
O3: at (-0.3047, -0.1018, 0.0160); moved by (0.0028, -0.0027, -0.0024); force (62, -433, -460); work (-1.2)
C4: at (-0.0689, 0.0081, 0.0553); moved by (0.0062, -0.0040, -0.0003); force (-4309, 2054, -1714); work (17.2)
C5: at (-0.0064, -0.0985, 0.0866); moved by (0.0016, 0.0017, 0.0030); force (162, -5649, 526); work (3.9)
C6: at (0.1195, -0.0259, 0.0986); moved by (-0.0047, 0.0000, -0.0013); force (3716, -301, 2653); work (10.5)
C7: at (0.2250, -0.0583, -0.0044); moved by (-0.0018, 0.0050, -0.0012); force (611, -2294, 1969); work (7.5)
O8: at (0.2519, -0.0028, -0.1031); moved by (0.0056, 0.0037, 0.0043); force (-38, 2563, -2926); work (1.7)
O9: at (0.2939, -0.1693, 0.0274); moved by (-0.0007, 0.0044, -0.0063); force (344, -1426, 946); work (6.2)
C10: at (0.0432, 0.0977, 0.0666); moved by (-0.0013, -0.0067, -0.0033); force (835, 2742, 929); work (11.3)
H11: at (-0.3261, 0.1127, -0.1831); moved by (0.0012, -0.0036, -0.0033); force (597, 585, 805); work (2.0)
H12: at (-0.1837, 0.0181, -0.2065); moved by (-0.0047, -0.0001, -0.0061); force (-126, 1577, 1224); work (3.5)
H13: at (-0.1661, 0.1867, -0.1374); moved by (0.0021, -0.0005, 0.0033); force (1415, 2282, -17); work (-0.9)
H14: at (-0.0379, -0.2066, 0.0902); moved by (-0.0020, -0.0026, -0.0018); force (496, 1358, 151); work (2.4)
H15: at (0.1672, -0.0227, 0.2079); moved by (-0.0005, 0.0097, 0.0084); force (-736, -324, -2238); work (10.8)
H16: at (0.3599, -0.1980, -0.0398); moved by (0.0046, -0.0039, -0.0013); force (-887, 874, 361); work (4.0)
H17: at (0.0398, 0.1672, 0.1510); moved by (-0.0002, -0.0066, -0.0026); force (-132, -14, -36); work (-0.1)
H18: at (0.0818, 0.1516, -0.0169); moved by (0.0055, -0.0039, 0.0038); force (-80, 247, -847); work (2.3)

Sum of the work: 113.6 kJ/mol. Energy above the relaxed shape: 112.7 kJ/mol